Calculated proton affinities of CP(C)c1cnsc1Br (gas phase, 298.15 K, ±0.5 kcal/mol)

ion formed          atom  proton affinity (kcal/mol)
C[PH+](C)c1cnsc1Br  P     222.8
CP(C)c1c[nH+]sc1Br  N     211.6